Calculated bond strengths (gas phase, 298.15 K, some bonds left out, ±0.6 kcal/mol)

O=C(O)CCC=C=Cc1ccc([N+](=O)[O-])cc1

| bond | radicals formed | bond dissociation enthalpy (kcal/mol) |
| --- | --- | --- |
| C-H | O=C(O)CCC=C=Cc1c[c]c([N+](=O)[O-])cc1 + hydrogen atom, [H] | 115.5 |
| C-H | O=C(O)CCC=C=Cc1[c]cc([N+](=O)[O-])cc1 + hydrogen atom, [H] | 112.3 |
| C-O | O=[C]CCC=C=Cc1ccc([N+](=O)[O-])cc1 + hydroxyl radical, [OH] | 109.8 |
| O-H | [O]C(=O)CCC=C=Cc1ccc([N+](=O)[O-])cc1 + hydrogen atom, [H] | 109.1 |
| C-C | [CH]=C=CCCC(=O)O + O=[N+]([O-])c1cc[c]cc1 | 97.2 |
| C-H | O=C(O)[CH]CC=C=Cc1ccc([N+](=O)[O-])cc1 + hydrogen atom, [H] | 95.3 |
| C-C | O=[C]O + [CH2]CC=C=Cc1ccc([N+](=O)[O-])cc1 | 93.7 |
| C-H | O=C(O)C[CH]C=C=Cc1ccc([N+](=O)[O-])cc1 + hydrogen atom, [H] | 87.7 |
| C-H | O=C(O)CCC=C=[C]c1ccc([N+](=O)[O-])cc1 + hydrogen atom, [H] | 87.6 |
| C-H | O=C(O)CC[C]=C=Cc1ccc([N+](=O)[O-])cc1 + hydrogen atom, [H] | 81.5 |
| C-C | [CH2]C(=O)O + [CH2]C=C=Cc1ccc([N+](=O)[O-])cc1 | 74.5 |
| C-C | [CH2]CC(=O)O + [CH]=C=Cc1ccc([N+](=O)[O-])cc1 | 74.3 |

NCc1ccnc([N+](=O)[O-])c1

| bond | radicals formed | bond dissociation enthalpy (kcal/mol) |
| --- | --- | --- |
| C-H | NCc1[c]c([N+](=O)[O-])ncc1 + hydrogen atom, [H] | 115.0 |
| C-H | NCc1[c]cnc([N+](=O)[O-])c1 + hydrogen atom, [H] | 114.4 |
| C-H | NCc1c[c]nc([N+](=O)[O-])c1 + hydrogen atom, [H] | 108.8 |
| N-H | [NH]Cc1ccnc([N+](=O)[O-])c1 + hydrogen atom, [H] | 100.2 |
| C-C | [CH2]N + O=[N+]([O-])c1c[c]ccn1 | 97.1 |
| C-H | N[CH]c1ccnc([N+](=O)[O-])c1 + hydrogen atom, [H] | 78.3 |
| C-N | amino radical, [NH2] + [CH2]c1ccnc([N+](=O)[O-])c1 | 74.8 |
| C-N | NCc1c[c]ncc1 + O=[N+][O-] | 66.9 |